**Reaction enthalpies from bond strengths, calculated (isolated molecules, 298.15 K, bond dissociation enthalpies in kcal/mol, ±0.5 kcal/mol)**

CC(N)(C#N)c1ccco1 + [H][H] → CC(C#N)c1ccco1 + N: ΔH -16.3 kcal/mol
  broken: C-N in CC(N)(C#N)c1ccco1 63.6, H-H in [H][H] 104.1
  formed: C-H in CC(C#N)c1ccco1 76.8, N-H in N 107.2